Binding of pairs of molecules, calculated (gas phase, best geometry found, against the relaxed molecules far apart, machine-learned potential, ±0.1 kcal/mol)

pair,binding energy (kcal/mol)
CC with ClC(Cl)Cl,2.1